Enthalpies of isomers, computed (isolated molecules, 298.15 K):

C12H14N4O4 (±4 kJ/mol)

isomer                                       ΔH relative to the lowest isomer listed (kJ/mol)
CC(=O)c1ncccc1Oc1cn[nH]c1O[C@@H](C)NO        55
COC(=O)c1cc(NC[C@@H](CO)c2ccoc2)nnn1         0
c1nnc(OCC[C@@H]2C[C@H]3COc4onnc4[C@H]3C2)o1  62

C14H17F3N2O (±4 kJ/mol)

isomer                                  ΔH relative to the lowest isomer listed (kJ/mol)
CC(C)(CC#CC(F)(F)F)[C@@H]1CCCCc2nonc21  372
O=C(Nc1cnccc1C(F)(F)F)C1CCCCCC1         0

C9H17ClN2O3 (±1 kJ/mol)

isomer                                     ΔH relative to the lowest isomer listed (kJ/mol)
CO[C@@H](CN)C[C@]1([C@@H](Cl)NC(C)=O)CO1   0
CO[C@@H](CN)C[C@@]1([C@H](Cl)NC(C)=O)CO1   7
CO[C@@H](CN)C[C@]1([C@H](Cl)NC(C)=O)CO1    0
CO[C@@H](CN)C[C@@]1([C@@H](Cl)NC(C)=O)CO1  8

C9H6O3 (±2 kJ/mol)

isomer                 ΔH relative to the lowest isomer listed (kJ/mol)
O=c1cc(O)oc2ccccc12    0
O=c1ccoc(-c2ccco2)c1   130
CC#CC(=O)C(=O)c1ccco1  271
O=CC(=O)C(=O)c1ccccc1  101
C#CCC(=O)C(=O)c1ccco1  278